## Conformers of CN(C)[C@H]1NCC[C@H](C(F)F)[C@H](F)[C@H]1Cl, calculated (isolated molecules, atoms numbered as in the SMILES, hydrogens last, ±0.4 kJ/mol)

{"conformer": "1", "shape": "C1-N2-C4-N5 -57°; C7-C8-C9-F10 179°", "delta_e_kj_per_mol": 0.00}
{"conformer": "2", "shape": "C1-N2-C4-N5 76°; C7-C8-C9-F10 62°", "delta_e_kj_per_mol": 7.99}
{"conformer": "3", "shape": "C1-N2-C4-N5 179°; C7-C8-C9-F10 62°", "delta_e_kj_per_mol": 8.86}
{"conformer": "4", "shape": "C1-N2-C4-N5 55°; C7-C8-C9-F10 74°", "delta_e_kj_per_mol": 16.15}